Reaction enthalpies from bond strengths, computed (gas phase, 298.15 K, bond dissociation enthalpies in kJ/mol, ±3 kJ/mol)

Cc1ncccc1-c1ccccc1 + ClCl -> CCl + Clc1ncccc1-c1ccccc1; broken C-C in Cc1ncccc1-c1ccccc1 407, Cl-Cl in ClCl 242; formed C-Cl in CCl 350, C-Cl in Clc1ncccc1-c1ccccc1 379; ΔH 649 - 729 = -80 kJ/mol